Bonds broken and formed (calculated, gas phase, 298.15 K, bond dissociation enthalpies in kJ/mol, ±3 kJ/mol):

C(=Cc1cccnn1)c1cccnc1 + Cl → Clc1cncc(C=Cc2cccnn2)c1 + [H][H]; broken C-H in C(=Cc1cccnn1)c1cccnc1 472.6, Cl-H in Cl 431.1; formed C-Cl in Clc1cncc(C=Cc2cccnn2)c1 403.1, H-H in [H][H] 435.4; ΔH 903.7 - 838.5 = 65.2 kJ/mol

C(=Cc1nc[nH]n1)c1ccc2scnc2c1 + N → Nc1nc[nH]n1 + C=Cc1ccc2scnc2c1; broken C-C in C(=Cc1nc[nH]n1)c1ccc2scnc2c1 527.3, N-H in N 448.6; formed C-N in Nc1nc[nH]n1 476.2, C-H in C=Cc1ccc2scnc2c1 463.9; ΔH 975.9 - 940.1 = 35.8 kJ/mol